## Isomers of C4H6F2OS2, computed (gas phase, 298.15 K, machine-learned potential, ±0.018 eV)

isomer: enthalpy above the lowest of these (eV)
O=CCSSCC(F)F: 0.000
C[S@@](=O)CC(=S)C(F)F: 1.198